Bond dissociation enthalpies of C1CC2OCOC2CN1 (computed, isolated molecules, 298.15 K, from a machine-learned potential, ±2 kJ/mol)

bond	radicals formed	bond dissociation enthalpy (kJ/mol)
C-H	[CH]1CNCC2OCOC12 + [H]	412
C-H	C1CC2OCO[C]2CN1 + [H]	401
N-H	C1CC2OCOC2C[N]1 + [H]	397
C-H	C1C[C]2OCOC2CN1 + [H]	395
C-H	[CH]1CC2OCOC2CN1 + [H]	389
C-H	[CH]1OC2CCNCC2O1 + [H]	388
C-H	[CH]1NCCC2OCOC12 + [H]	377